Computed electron affinities of radicals (isolated molecules, 298.15 K, machine-learned potential, ±0.5 kcal/mol)

radical: anion, electron affinity (kcal/mol)
[NH]NC1CNCSC1: [NH-]NC1CNCSC1, 8.8
N[N]C1CNCSC1: N[N-]C1CNCSC1, 11.8
[NH]NC1COC(CO)C1: [NH-]NC1COC(CO)C1, 16.4
NNC1COC(C[O])C1: NNC1COC(C[O-])C1, 60.6
[NH]NC1COSC1: [NH-]NC1COSC1, 10.5
N[N]C1COSC1: N[N-]C1COSC1, 13.4
[NH]NC1CSCCCN1: [NH-]NC1CSCCCN1, 6.8
N[N]C1CSCCCN1: N[N-]C1CSCCCN1, 11.5
NNC1CSCCC[N]1: NNC1CSCCC[N-]1, 31.1